## Geometry (computed, gas phase, Å, at the energy minimum)

26
C10H12ClF2N
F -0.342 -3.291 2.165
H -0.057 -2.540 0.347
C -0.126 -0.974 1.873
C 0.181 1.502 1.649
H 0.203 -0.903 2.911
H 0.543 2.618 -0.021
C -0.696 -0.043 -3.087
H -0.910 1.632 1.668
F 1.585 -2.530 1.462
C 1.021 -0.111 -1.420
H 2.066 -0.209 -1.156
H -2.698 0.243 -2.380
C -1.659 0.144 -2.103
Cl -1.179 -0.112 -4.748
H -1.215 -0.895 1.862
C -1.264 0.201 -0.773
H 1.591 0.025 1.072
C 0.507 0.141 1.039
C 0.237 -2.345 1.377
H -2.019 0.347 -0.011
H 1.380 -0.318 -3.535
H 0.524 1.510 2.684
C 0.645 -0.172 -2.758
H 0.719 3.453 1.362
N 0.886 2.555 0.929
C 0.079 0.074 -0.410
SMILES: NC[C@@H](CC(F)F)c1ccc(Cl)cc1